Calculated bonds broken and formed (gas phase, 298.15 K, bond dissociation enthalpies in kJ/mol, ±2 kJ/mol)

O=C(O)c1cnnnc1 + chlorine (ClCl) -> O=C(O)Cl + Clc1cnnnc1: ΔH -74.4 kJ/mol
  broken: C-C in O=C(O)c1cnnnc1 426.4, Cl-Cl in chlorine (ClCl) 242.0
  formed: C-Cl in O=C(O)Cl 352.0, C-Cl in Clc1cnnnc1 390.8

CS(=O)CC(N)C1CC1 + chloromethane (CCl) -> methylcyclopropane (CC1CC1) + CS(=O)CC(N)Cl: ΔH -15.5 kJ/mol
  broken: C-C in CS(=O)CC(N)C1CC1 372.0, C-Cl in chloromethane (CCl) 349.7
  formed: C-C in methylcyclopropane (CC1CC1) 412.3, C-Cl in CS(=O)CC(N)Cl 324.9

ClCC1C2CCCC12 + chlorine (ClCl) -> ClCC1C2CCC(Cl)C12 + hydrogen chloride (Cl): ΔH -132.4 kJ/mol
  broken: C-H in ClCC1C2CCCC12 404.3, Cl-Cl in chlorine (ClCl) 242.0
  formed: C-Cl in ClCC1C2CCC(Cl)C12 347.6, H-Cl in hydrogen chloride (Cl) 431.1

CC(=O)CC(=O)CN + methane (C) -> ethylamine (CCN) + CC(=O)CC=O: ΔH 48.1 kJ/mol
  broken: C-C in CC(=O)CC(=O)CN 327.5, C-H in methane (C) 438.0
  formed: C-C in ethylamine (CCN) 345.1, C-H in CC(=O)CC=O 372.3